## Geometry (computed, gas phase, Å, at the energy minimum)

### C=C[C@H]1CC[C@@]2(S(=O)(=O)c3ccc(NN)cc3S)[C@H](NN)CC[C@H]12, C16H24N4O2S2

48
C=C[C@H]1CC[C@@]2(S(=O)(=O)c3ccc(NN)cc3S)[C@H](NN)CC[C@H]12 C16H24N4O2S2
H 2.06 -1.20 -1.75
O 1.47 -2.21 -0.24
C 2.68 0.13 1.15
H -0.71 0.41 3.04
H -1.99 -1.62 2.37
C 2.73 -1.04 2.17
O -0.71 -2.81 0.74
H -4.04 0.22 -4.21
H 5.32 2.37 0.76
H -1.72 1.16 0.31
N -3.11 0.58 -4.17
S 1.63 -0.26 -2.61
C -0.91 0.08 -3.28
H -0.43 0.53 -4.14
C -2.30 0.02 -3.20
H -3.63 0.60 2.09
H 3.68 1.64 2.40
C -1.00 1.34 1.10
H 3.30 -0.74 3.06
H 3.24 -1.90 1.73
H -1.98 0.17 -5.77
N -2.62 0.89 -5.45
C -2.09 -1.16 -1.12
H -3.96 -0.71 -2.04
S 0.15 -1.80 0.20
H -2.84 0.41 3.51
H 1.27 1.06 2.36
H 1.03 -1.03 3.57
N -2.14 -0.70 1.98
H 0.75 2.62 0.64
H 1.08 -2.47 2.57
C 0.42 1.58 0.52
H -2.12 1.77 -5.40
H 4.65 1.17 -0.47
C -2.89 -0.63 -2.10
C 1.26 0.62 1.35
C 1.27 -1.40 2.57
C -0.92 0.08 2.01
C 0.39 -0.61 1.58
H 2.82 -0.25 0.14
C 3.70 1.19 1.41
C -0.69 -1.06 -1.16
C 4.61 1.60 0.52
C -0.09 -0.46 -2.28
H -2.54 -1.65 -0.26
N -3.20 -0.09 2.70
H -1.35 2.20 1.67
H 0.47 1.34 -0.54

Rotational constants (GHz): 0.299, 0.178, 0.142

### C[Si](C)(C)Cc1cc(CC(=O)[C@H]2CC[C@H](NO)CCS2)ns1, C15H26N2O2S2Si

48
C[Si](C)(C)Cc1cc(CC(=O)[C@H]2CC[C@H](NO)CCS2)ns1 C15H26N2O2S2Si
H 1.08 -3.62 -0.58
H -4.10 2.27 -0.42
S 1.66 -2.36 2.78
C -3.51 1.59 -1.05
H -5.79 0.04 -2.13
O -5.64 0.92 -1.78
H 3.73 -3.19 -3.07
H -3.10 1.64 1.50
H 4.07 0.07 -1.67
C -2.71 0.67 1.19
C -1.19 0.68 1.38
C 2.29 -0.12 1.88
C 0.59 1.32 3.20
H 4.55 -1.52 0.79
C 3.05 -0.30 -1.69
C 4.04 -3.18 -2.02
H -3.10 -0.06 1.90
H 3.81 -3.09 1.05
C 1.25 0.03 2.84
H 0.80 -2.69 -2.05
C -3.21 0.35 -0.22
H -4.42 2.04 -2.79
H 0.54 -1.95 -0.48
H 3.99 -4.20 -1.65
H -2.50 -0.29 -0.76
H 2.73 0.70 1.33
C -0.76 1.57 2.54
H -1.67 3.19 0.33
H 0.41 1.36 4.27
N -4.30 1.21 -2.22
O -1.44 2.51 2.90
H 2.42 0.38 -1.12
C 3.60 -2.05 0.76
Si 2.95 -2.04 -1.02
H -0.54 3.43 -0.99
H -0.81 -0.32 1.52
S -0.23 1.31 -0.03
H 2.70 -0.28 -2.73
H -2.65 3.26 -2.06
C -2.30 2.34 -1.59
N 0.82 -1.09 3.40
C 2.63 -1.44 1.72
H 5.08 -2.86 -1.99
H -1.83 1.74 -2.37
H 1.23 2.17 2.95
C 1.18 -2.63 -1.03
C -1.25 2.72 -0.55
H -4.14 -0.21 -0.14

Rotational constants (GHz): 0.301, 0.137, 0.112

### C=C(C)C/C(O)=C\c1ccc(C#N)cc1, C13H13NO

28
C=C(C)C/C(O)=C\c1ccc(C#N)cc1 C13H13NO
H 1.83 -0.82 -0.79
C 1.07 -1.54 -0.52
C -0.72 -0.06 -1.49
H 1.46 4.21 -0.18
H 0.88 0.78 0.50
H -2.24 -2.13 -0.83
H -1.39 3.35 2.03
C 0.62 4.01 0.48
C -0.29 1.19 -1.23
H 1.62 1.91 -0.64
C 0.89 -4.92 1.02
H -1.58 -4.24 0.25
H 2.49 -2.91 0.33
H 0.21 4.85 1.02
H -1.50 -0.15 -2.23
H -0.74 1.73 2.27
C 0.13 2.78 0.62
C 1.46 -2.72 0.09
C 0.50 -3.70 0.38
C -0.84 -3.48 0.04
H -1.85 2.02 0.95
N 1.20 -5.91 1.54
C -0.27 -1.29 -0.85
C -1.03 2.46 1.52
C 0.68 1.62 -0.17
O -0.81 2.20 -1.98
C -1.21 -2.29 -0.57
H -0.59 3.04 -1.55

Rotational constants (GHz): 1.413, 0.259, 0.244

### NC(=O)[C@H](Nc1ccc2ccccc2c1)c1cnco1, C15H13N3O2

33
NC(=O)[C@H](Nc1ccc2ccccc2c1)c1cnco1 C15H13N3O2
H -2.45 -2.09 0.24
H 1.52 -4.78 1.48
H -1.04 -0.10 -0.01
H -2.69 -4.48 0.75
C -0.50 2.22 -1.26
H -3.07 3.10 -2.88
C 2.08 -2.19 0.97
H -0.71 -5.84 1.37
N -0.07 4.61 0.32
O -1.73 2.83 -1.31
H 0.66 1.22 -2.81
H 3.18 -0.39 0.72
H -0.53 1.94 0.84
H 2.12 1.67 0.45
C 2.21 -0.86 0.68
N -1.27 2.07 -3.35
C 1.08 -0.08 0.33
H 0.27 5.53 0.56
C 0.81 -2.83 0.92
H -0.96 4.50 -0.11
C -2.11 2.69 -2.61
H 2.95 -2.77 1.24
C 0.21 2.20 0.06
C -1.72 -4.02 0.80
C -0.32 -2.05 0.57
C -0.21 1.76 -2.49
C 0.65 -4.20 1.21
C 0.78 3.57 0.45
C -1.59 -2.68 0.51
C -0.59 -4.79 1.15
C -0.16 -0.67 0.28
O 1.91 3.68 0.89
N 1.30 1.26 0.03

Rotational constants (GHz): 0.624, 0.199, 0.166

### c1[nH]cc2c1C[C@H]1CCC[C@H]21, C10H13N

24
c1[nH]cc2c1C[C@H]1CCC[C@H]21 C10H13N
C -1.18 2.35 0.19
H -1.47 -1.68 -1.53
C -2.44 1.24 -1.33
H -3.28 1.09 -1.98
H 0.63 0.02 2.33
C -1.35 0.46 -1.04
H -0.12 -0.81 -2.28
C 1.38 -1.92 0.02
H 1.17 -2.98 0.16
C -0.74 -0.88 -1.38
H 1.42 0.58 -0.54
H -0.56 -1.32 0.69
H 1.94 -1.93 2.15
C 2.05 -1.29 1.28
H 3.12 -1.17 1.12
H -0.93 3.17 0.84
N -2.32 2.39 -0.59
H 2.08 0.86 1.79
C -0.56 1.16 -0.08
H -3.00 3.13 -0.56
C 0.65 0.34 0.21
C 1.36 0.09 1.53
C 0.13 -1.07 -0.13
H 2.02 -1.81 -0.85

Rotational constants (GHz): 2.766, 0.824, 0.659

### O=C(O)C[C@H](N[C@H]1CO1)C(=O)O, C6H9NO5

21
O=C(O)C[C@H](N[C@H]1CO1)C(=O)O C6H9NO5
O 0.44 0.65 2.50
H -2.86 2.97 1.40
O 0.91 -2.63 -0.60
H -1.34 -0.65 -0.38
H 0.42 2.44 0.69
N -0.41 -0.52 -0.74
C -1.59 1.79 0.71
O -1.96 3.04 1.05
H 2.28 -1.14 -1.30
C 0.38 0.35 0.13
C 1.54 -1.85 -1.65
C 0.54 -0.12 1.59
H 0.88 -1.90 0.94
H -0.27 2.12 -0.90
C -0.20 1.76 0.12
H 1.39 0.42 -0.29
O -2.32 0.84 0.83
H -0.59 -2.13 -2.01
O 0.82 -1.40 1.78
C 0.13 -1.64 -1.37
H 1.83 -2.42 -2.52

Rotational constants (GHz): 1.713, 0.622, 0.530